Calculated positions (Å), a relaxed molecule. Atoms in the order of the SMILES, hydrogens last

{"atoms": ["C", "O", "C", "C", "C", "C", "C", "C", "C", "C", "C", "S", "H", "H", "H", "H", "H", "H", "H", "H", "H", "H", "H", "H"],
 "positions": [[-0.55, -3.854, -1.417], [-0.651, -2.661, -0.661], [-1.712, -1.881, -1.013], [-1.877, -0.651, -0.523], [-0.947, 0.0, 0.413], [-1.455, 1.045, 1.372], [-0.602, 1.456, 0.201], [0.785, 1.914, 0.414], [1.941, 1.184, 0.449], [3.098, 1.978, 0.693], [2.801, 3.302, 0.836], [1.118, 3.585, 0.684], [0.303, -4.4, -1.028], [-0.389, -3.633, -2.473], [-1.449, -4.463, -1.308], [-2.418, -2.323, -1.705], [-2.753, -0.105, -0.846], [-0.146, -0.626, 0.777], [-2.508, 1.287, 1.337], [-0.999, 1.087, 2.349], [-1.129, 1.938, -0.613], [1.964, 0.117, 0.293], [4.1, 1.584, 0.755], [3.475, 4.12, 1.018]]}

Bonds of each atom but hydrogen, with their lengths:
C1: O2 1.416, H13 1.085, H14 1.091, H15 1.091
O2: C1 1.416, C3 1.363
C3: O2 1.363, C4 1.334, H16 1.083
C4: C3 1.334, C5 1.471, H17 1.082
C5: C4 1.471, C6 1.507, C7 1.511, H18 1.080
C6: C5 1.507, C7 1.506, H19 1.081, H20 1.079
C7: C5 1.511, C6 1.506, C8 1.476, H21 1.083
C8: C7 1.476, C9 1.368, S12 1.725
C9: C8 1.368, C10 1.424, H22 1.079
C10: C9 1.424, C11 1.364, H23 1.078
C11: C10 1.364, S12 1.713, H24 1.075
S12: C8 1.725, C11 1.713

Double bond: C3=C4
Aromatic bonds: C8:C9, C8:S12, C9:C10, C10:C11, C11:S12

SMILES: CO/C=C\[C@@H]1C[C@H]1c1cccs1